# Enthalpies of homolysis (calculated, isolated molecules, 298.15 K, some bonds left out, machine-learned potential, ±0.6 kcal/mol)

## N#CCCC(=O)C=C(O)C1CCC1

bond	radicals formed	enthalpy of homolysis (kcal/mol)
C-C	[CH2]C#N + [CH2]C(=O)C=C(O)C1CCC1	77.4
C-H	N#CCCC(=O)C=C(O)[C]1CCC1 + [H]	87.1
C-C	[CH2]CC#N + O=[C]C=C(O)C1CCC1	89.5
C-H	N#CC[CH]C(=O)C=C(O)C1CCC1 + [H]	93.2
C-H	N#C[CH]CC(=O)C=C(O)C1CCC1 + [H]	93.3
O-H	N#CCCC(=O)C=C([O])C1CCC1 + [H]	95.7
C-H	N#CCCC(=O)C=C(O)C1C[CH]C1 + [H]	100.5
C-H	N#CCCC(=O)C=C(O)C1[CH]CC1 + [H]	101.2
C-C	N#CCC[C]=O + [CH]=C(O)C1CCC1	111.1
C-H	N#CCCC(=O)[C]=C(O)C1CCC1 + [H]	116.6
C-O	N#CCCC(=O)C=[C]C1CCC1 + [OH]	120.2
C-C	[C]#N + [CH2]CC(=O)C=C(O)C1CCC1	120.9

## O=[N+]([O-])c1ccc(C(O)C=CC2CO2)cc1

bond	radicals formed	enthalpy of homolysis (kcal/mol)
C-H	O=[N+]([O-])c1ccc([C](O)C=CC2CO2)cc1 + [H]	73.6
C-O	O=[N+]([O-])c1ccc([CH]C=CC2CO2)cc1 + [OH]	76.3
C-C	O=[N+]([O-])c1cc[c]cc1 + O[CH]C=CC1CO1	81.3
C-C	O=[N+]([O-])c1ccc([CH]O)cc1 + [CH]=CC1CO1	85.2
C-H	O=[N+]([O-])c1ccc(C(O)C=C[C]2CO2)cc1 + [H]	93.5
C-H	O=[N+]([O-])c1ccc(C(O)C=CC2[CH]O2)cc1 + [H]	103.8
O-H	[O]C(C=CC1CO1)c1ccc([N+](=O)[O-])cc1 + [H]	108.4
C-H	O=[N+]([O-])c1ccc(C(O)C=[C]C2CO2)cc1 + [H]	108.4
C-C	[CH]=CC(O)c1ccc([N+](=O)[O-])cc1 + [CH]1CO1	108.4
C-H	O=[N+]([O-])c1ccc(C(O)[C]=CC2CO2)cc1 + [H]	109.4
C-H	O=[N+]([O-])c1c[c]c(C(O)C=CC2CO2)cc1 + [H]	113.5
C-H	O=[N+]([O-])c1[c]cc(C(O)C=CC2CO2)cc1 + [H]	115.5

## [SiH3]C(Br)Cc1ccncc1

bond	radicals formed	enthalpy of homolysis (kcal/mol)
C-Br	[SiH3][CH]Cc1ccncc1 + [Br]	67.6
C-C	[SiH3][CH]Br + [CH2]c1ccncc1	73.3
C-Si	[SiH3] + Br[CH]Cc1ccncc1	83.4
C-H	[SiH3]C(Br)[CH]c1ccncc1 + [H]	86.7
Si-H	[SiH2]C(Br)Cc1ccncc1 + [H]	93.0
C-H	[SiH3][C](Br)Cc1ccncc1 + [H]	93.6
C-C	[CH2]C([SiH3])Br + [c]1ccncc1	99.2
C-H	[SiH3]C(Br)Cc1c[c]ncc1 + [H]	107.3
C-H	[SiH3]C(Br)Cc1[c]cncc1 + [H]	112.8